## Enthalpies of homolysis, calculated (gas phase, 298.15 K, from a machine-learned potential, ±0.5 kcal/mol)

### COC(O)CS(C)(=O)=O

| bond | radicals formed | enthalpy of homolysis (kcal/mol) |
| --- | --- | --- |
| C-S | COC(O)C[S](=O)=O + methyl radical ([CH3]) | 73.2 |
| C-S | [CH2]C(O)OC + C[S](=O)=O | 75.4 |
| C-O | methyl radical ([CH3]) + CS(=O)(=O)CC([O])O | 87.3 |
| C-O | methoxy radical (C[O]) + CS(=O)(=O)C[CH]O | 88.6 |
| C-C | CO[CH]O + [CH2]S(C)(=O)=O | 94.5 |
| C-H | CO[C](O)CS(C)(=O)=O + hydrogen atom ([H]) | 95.0 |
| C-H | [CH2]OC(O)CS(C)(=O)=O + hydrogen atom ([H]) | 97.8 |
| C-O | CO[CH]CS(C)(=O)=O + hydroxyl radical ([OH]) | 99.2 |
| C-H | COC(O)[CH]S(C)(=O)=O + hydrogen atom ([H]) | 103.5 |
| C-H | [CH2]S(=O)(=O)CC(O)OC + hydrogen atom ([H]) | 104.6 |
| O-H | COC([O])CS(C)(=O)=O + hydrogen atom ([H]) | 109.2 |

### COC(O)CSC

| bond | radicals formed | enthalpy of homolysis (kcal/mol) |
| --- | --- | --- |
| C-S | COC(O)C[S] + methyl radical ([CH3]) | 74.2 |
| C-S | [CH2]C(O)OC + C[S] | 76.1 |
| C-C | CO[CH]O + [CH2]SC | 83.5 |
| C-O | methyl radical ([CH3]) + CSCC([O])O | 84.5 |
| C-O | methoxy radical (C[O]) + CSC[CH]O | 89.5 |
| C-H | [CH2]SCC(O)OC + hydrogen atom ([H]) | 95.1 |
| C-H | CO[C](O)CSC + hydrogen atom ([H]) | 95.9 |
| C-H | COC(O)[CH]SC + hydrogen atom ([H]) | 97.0 |
| C-H | [CH2]OC(O)CSC + hydrogen atom ([H]) | 97.1 |
| C-O | CO[CH]CSC + hydroxyl radical ([OH]) | 99.6 |
| O-H | COC([O])CSC + hydrogen atom ([H]) | 108.4 |